# Conformers, computed (gas phase, atoms numbered as in the SMILES, hydrogens last, from a machine-learned potential, ±0.004 eV)

## Cc1nccn1[C@H](C)[C@@]12OC[C@H]1CCCCS2

{"conformer": "1", "shape": "C5-N6-C7-C8 54°; N6-C7-C9-O10 -166°", "energy_above_the_lowest_ev": 0.000}
{"conformer": "2", "shape": "C5-N6-C7-C8 65°; N6-C7-C9-O10 77°", "energy_above_the_lowest_ev": 0.014}
{"conformer": "3", "shape": "C5-N6-C7-C8 72°; N6-C7-C9-O10 75°", "energy_above_the_lowest_ev": 0.064}
{"conformer": "4", "shape": "C5-N6-C7-C8 44°; N6-C7-C9-O10 -46°", "energy_above_the_lowest_ev": 0.086}

## Cc1nccn1/C=N\c1cnnc(C#N)n1

{"conformer": "1", "shape": "C5-N6-C7-N8 7°; C7-N8-C9-C10 -115°", "energy_above_the_lowest_ev": 0.000}
{"conformer": "2", "shape": "C5-N6-C7-N8 9°; C7-N8-C9-C10 -119°", "energy_above_the_lowest_ev": 0.001}
{"conformer": "3", "shape": "C5-N6-C7-N8 -149°; C7-N8-C9-C10 -138°", "energy_above_the_lowest_ev": 0.120}
{"conformer": "4", "shape": "C5-N6-C7-N8 149°; C7-N8-C9-C10 -57°", "energy_above_the_lowest_ev": 0.152}

## Cc1nccnc1[C@H](C)[C@H]1CC[C@@H](F)[C@H](B(O)O)C1

{"conformer": "1", "shape": "N6-C7-C8-C9 59°; C7-C8-C10-C11 168°; C13-C15-B16-O17 25°; C15-B16-O17-H36 3°; C15-B16-O18-H37 -177°; C8 on C10 axial; F14 on C13 equatorial; B16 on C15 equatorial", "energy_above_the_lowest_ev": 0.000}
{"conformer": "2", "shape": "N6-C7-C8-C9 76°; C7-C8-C10-C11 178°; C13-C15-B16-O17 36°; C15-B16-O17-H36 -1°; C15-B16-O18-H37 2°; C8 on C10 axial; F14 on C13 equatorial; B16 on C15 equatorial", "energy_above_the_lowest_ev": 0.117}
{"conformer": "3", "shape": "N6-C7-C8-C9 -108°; C7-C8-C10-C11 -165°; C13-C15-B16-O17 124°; C15-B16-O17-H36 -4°; C15-B16-O18-H37 180°; C8 on C10 axial; F14 on C13 equatorial; B16 on C15 equatorial", "energy_above_the_lowest_ev": 0.185}
{"conformer": "4", "shape": "N6-C7-C8-C9 45°; C7-C8-C10-C11 -79°; C13-C15-B16-O17 -41°; C15-B16-O17-H36 -178°; C15-B16-O18-H37 -3°; C8 on C10 axial; F14 on C13 equatorial; B16 on C15 equatorial", "energy_above_the_lowest_ev": 0.244}

## Cc1nccnc1[C@H](C)[C@H]1CC[C@@H](F)[C@@H](B(O)O)C1

{"conformer": "1", "shape": "N6-C7-C8-C9 63°; C7-C8-C10-C11 179°; C13-C15-B16-O17 -153°; C15-B16-O17-H36 3°; C15-B16-O18-H37 1°; C8 on C10 equatorial; F14 on C13 axial; B16 on C15 equatorial", "energy_above_the_lowest_ev": 0.000}
{"conformer": "2", "shape": "N6-C7-C8-C9 -124°; C7-C8-C10-C11 -172°; C13-C15-B16-O17 31°; C15-B16-O17-H36 0°; C15-B16-O18-H37 -176°; C8 on C10 equatorial; F14 on C13 axial; B16 on C15 equatorial", "energy_above_the_lowest_ev": 0.017}
{"conformer": "3", "shape": "N6-C7-C8-C9 34°; C7-C8-C10-C11 73°; C13-C15-B16-O17 133°; C15-B16-O17-H36 180°; C15-B16-O18-H37 179°; C8 on C10 equatorial; F14 on C13 axial; B16 on C15 equatorial", "energy_above_the_lowest_ev": 0.118}
{"conformer": "4", "shape": "N6-C7-C8-C9 -147°; C7-C8-C10-C11 65°; C13-C15-B16-O17 132°; C15-B16-O17-H36 180°; C15-B16-O18-H37 179°; C8 on C10 equatorial; F14 on C13 axial; B16 on C15 equatorial", "energy_above_the_lowest_ev": 0.259}

## Cc1nccnc1CCc1ccncc1

{"conformer": "1", "shape": "N6-C7-C8-C9 72°; C7-C8-C9-C10 65°; C8-C9-C10-C11 89°", "energy_above_the_lowest_ev": 0.000}
{"conformer": "2", "shape": "N6-C7-C8-C9 -86°; C7-C8-C9-C10 179°; C8-C9-C10-C11 -91°", "energy_above_the_lowest_ev": 0.058}
{"conformer": "3", "shape": "N6-C7-C8-C9 -95°; C7-C8-C9-C10 60°; C8-C9-C10-C11 -95°", "energy_above_the_lowest_ev": 0.079}

## Cc1nccnc1N(C(=O)N[C@]1(F)CC[C@@H]1S(C)(=O)=O)P(C)C

{"conformer": "1", "shape": "N6-C7-N8-C9 -113°; C7-N8-C9-O10 9°; N8-C9-N11-C12 -163°; C9-N11-C12-F13 -78°; C15-C16-S17-C18 158°", "energy_above_the_lowest_ev": 0.000}
{"conformer": "2", "shape": "N6-C7-N8-C9 -67°; C7-N8-C9-O10 165°; N8-C9-N11-C12 171°; C9-N11-C12-F13 78°; C15-C16-S17-C18 -176°; hydrogen bond N11-H···O19 1.94 Å", "energy_above_the_lowest_ev": 0.007}
{"conformer": "3", "shape": "N6-C7-N8-C9 -100°; C7-N8-C9-O10 -177°; N8-C9-N11-C12 172°; C9-N11-C12-F13 -61°; C15-C16-S17-C18 179°", "energy_above_the_lowest_ev": 0.134}
{"conformer": "4", "shape": "N6-C7-N8-C9 -95°; C7-N8-C9-O10 175°; N8-C9-N11-C12 175°; C9-N11-C12-F13 -65°; C15-C16-S17-C18 170°", "energy_above_the_lowest_ev": 0.157}
{"conformer": "5", "shape": "N6-C7-N8-C9 -94°; C7-N8-C9-O10 175°; N8-C9-N11-C12 179°; C9-N11-C12-F13 85°; C15-C16-S17-C18 81°; hydrogen bond N11-H···O19 2.12 Å", "energy_above_the_lowest_ev": 0.196}